A relaxed molecule: calculated positions (Å); atoms in the order of the SMILES, hydrogens last

O=CNC(=S)NCc1ccccc1

Bonds of each atom but hydrogen, with their lengths:
O1: C2 1.214
C2: O1 1.214, N3 1.365, H14 1.098
N3: C2 1.365, C4 1.402, H15 1.006
C4: N3 1.402, S5 1.656, N6 1.329
S5: C4 1.656
N6: C4 1.329, C7 1.456, H16 1.015
C7: N6 1.456, C8 1.502, H17 1.090, H18 1.090
C8: C7 1.502, C9 1.393, C13 1.394
C9: C8 1.393, C10 1.390, H19 1.083
C10: C9 1.390, C11 1.392, H20 1.080
C11: C10 1.392, C12 1.391, H21 1.080
C12: C11 1.391, C13 1.390, H22 1.081
C13: C8 1.394, C12 1.390, H23 1.083

Angles: O1–C2–N3 126°, C2–N3–C4 128°, N3–C4–S5 119°, N3–C4–N6 115°, S5–C4–N6 126°, C4–N6–C7 122°, N6–C7–C8 109°, C7–C8–C9 120°, C7–C8–C13 120°, C9–C8–C13 119°, C8–C9–C10 121°, C9–C10–C11 120°, C10–C11–C12 120°, C11–C12–C13 120°, C8–C13–C12 120°

{"atoms": ["O", "C", "N", "C", "S", "N", "C", "C", "C", "C", "C", "C", "C", "H", "H", "H", "H", "H", "H", "H", "H", "H", "H"],
 "positions": [[-2.421, -0.471, -1.843], [-3.449, -0.436, -1.199], [-3.541, -0.224, 0.146], [-2.507, -0.004, 1.067], [-2.892, 0.223, 2.662], [-1.281, 0.003, 0.555], [-0.099, 0.218, 1.378], [1.124, 0.163, 0.508], [1.598, 1.314, -0.118], [2.698, 1.255, -0.965], [3.335, 0.039, -1.194], [2.87, -1.114, -0.57], [1.77, -1.051, 0.277], [-4.436, -0.58, -1.658], [-4.455, -0.221, 0.567], [-1.184, -0.152, -0.443], [-0.068, -0.544, 2.157], [-0.189, 1.183, 1.877], [1.103, 2.26, 0.063], [3.059, 2.153, -1.444], [4.191, -0.009, -1.851], [3.364, -2.06, -0.742], [1.408, -1.948, 0.764]]}